## Enthalpies of isomers, computed (isolated molecules, 298.15 K)

### C7H5N5O (±2 kJ/mol)

| isomer | enthalpy above the lowest of these (kJ/mol) |
| --- | --- |
| CC(=O)c1cnnc2nnncc12 | 216.6 |
| c1cc(/N=N/c2cnoc2)ncn1 | 205.4 |
| C(=N\c1ccccn1)/c1nnon1 | 198.8 |
| O=C(c1cccnn1)c1nnc[nH]1 | 60.8 |
| O=C(c1cncnc1)c1cn[nH]n1 | 14.4 |
| C(=N\c1ncncn1)/c1ncco1 | 0.0 |

### C4H9ClOSi (±0.7 kJ/mol)

| isomer | enthalpy above the lowest of these (kJ/mol) |
| --- | --- |
| O[C@H](/C=C\[SiH3])CCl | 4.5 |
| O[C@H](/C=C/[SiH3])CCl | 0.0 |

### C15H21N3 (±1.2 kJ/mol)

| isomer | enthalpy above the lowest of these (kJ/mol) |
| --- | --- |
| C(=N/[C@]12CCCC[C@H]1NCCC2)/c1ccncc1 | 47.0 |
| C(=N/[C@]12CCCC[C@@H]1NCCC2)/c1ccncc1 | 44.1 |
| C(=N\[C@]12CCCC[C@H]1NCCC2)/c1ccncc1 | 3.7 |
| C(=N\[C@]12CCCC[C@@H]1NCCC2)/c1ccncc1 | 0.0 |

### C9H12N2O3 (±1 kJ/mol)

| isomer | enthalpy above the lowest of these (kJ/mol) |
| --- | --- |
| N#C[C@]12CC[C@H]([N+](=O)[O-])CO[C@@H]1CC2 | 30.0 |
| N#C[C@]12CC[C@@H]([N+](=O)[O-])CO[C@@H]1CC2 | 26.8 |
| N#C[C@]12CC[C@H]([N+](=O)[O-])CO[C@H]1CC2 | 5.2 |
| N#C[C@]12CC[C@@H]([N+](=O)[O-])CO[C@H]1CC2 | 0.0 |